**Calculated conformers (gas phase, atoms numbered as in the SMILES, hydrogens last, ±0.1 kcal/mol)**

**O=Cc1cnccc1SCNNc1ncncn1**

conformer,shape,ΔE (kcal/mol)
1,O1-C2-C3-C4 -6°; C7-C8-S9-C10 54°; C8-S9-C10-N11 74°; S9-C10-N11-N12 63°; C10-N11-N12-C13 -116°,0.00
2,O1-C2-C3-C4 -2°; C7-C8-S9-C10 -51°; C8-S9-C10-N11 -71°; S9-C10-N11-N12 74°; C10-N11-N12-C13 -112°,0.40
3,O1-C2-C3-C4 -9°; C7-C8-S9-C10 -51°; C8-S9-C10-N11 -87°; S9-C10-N11-N12 64°; C10-N11-N12-C13 60°,0.66
4,O1-C2-C3-C4 18°; C7-C8-S9-C10 -120°; C8-S9-C10-N11 79°; S9-C10-N11-N12 59°; C10-N11-N12-C13 -113°,1.68

**O=Cc1cnn[nH]1**

conformer,shape,ΔE (kcal/mol)
1,O1-C2-C3-C4 180°,0.00
2,O1-C2-C3-C4 0°,3.14

**O=Cc1cnnc2c(B(O)O)c(C(=O)O)nc(C(F)F)c12**

conformer,shape,ΔE (kcal/mol)
1,O1-C2-C3-C4 -31°; C7-C8-B9-O10 177°; C8-B9-O10-H24 179°; C8-B9-O11-H25 1°; C8-C12-C13-O14 -89°; hydrogen bond O11-H···N6 1.87 Å,0.00
2,O1-C2-C3-C4 29°; C7-C8-B9-O10 87°; C8-B9-O10-H24 -179°; C8-B9-O11-H25 179°; C8-C12-C13-O14 0°,2.36
3,O1-C2-C3-C4 -28°; C7-C8-B9-O10 90°; C8-B9-O10-H24 179°; C8-B9-O11-H25 -180°; C8-C12-C13-O14 -2°; hydrogen bond O15-H···N16 2.02 Å,3.28
4,O1-C2-C3-C4 -30°; C7-C8-B9-O10 -87°; C8-B9-O10-H24 176°; C8-B9-O11-H25 -176°; C8-C12-C13-O14 176°,4.59
5,O1-C2-C3-C4 144°; C7-C8-B9-O10 90°; C8-B9-O10-H24 4°; C8-B9-O11-H25 -5°; C8-C12-C13-O14 0°,5.31

**O=Cc1cnnc2nnc(NC[C@H]3CC[C@@H](Cl)C3)c(O)c12**

conformer,shape,ΔE (kcal/mol)
1,O1-C2-C3-C4 180°; N9-C10-N11-C12 -1°; C10-N11-C12-C13 174°; N11-C12-C13-C14 -62°; C10-C19-O20-H35 -179°; hydrogen bond O20-H···O1 1.65 Å,0.00
2,O1-C2-C3-C4 180°; N9-C10-N11-C12 -10°; C10-N11-C12-C13 -74°; N11-C12-C13-C14 -180°; C10-C19-O20-H35 -180°; hydrogen bond O20-H···O1 1.64 Å,0.67
3,O1-C2-C3-C4 -180°; N9-C10-N11-C12 7°; C10-N11-C12-C13 -170°; N11-C12-C13-C14 179°; C10-C19-O20-H35 180°; hydrogen bond O20-H···O1 1.64 Å,1.68
4,O1-C2-C3-C4 180°; N9-C10-N11-C12 -9°; C10-N11-C12-C13 178°; N11-C12-C13-C14 63°; C10-C19-O20-H35 -179°; hydrogen bond O20-H···O1 1.64 Å,1.83